Conformers of CC(=O)N[C@]1(CN)C[C@H]2CN(C(N)=O)CN[C@]23CCS[C@H]3C1 (calculated, isolated molecules, atoms numbered as in the SMILES, hydrogens last, ±0.1 kcal/mol)

conformer: shape | relative energy (kcal/mol)
1: C1-C2-N4-C5 175°; C2-N4-C5-C6 -58°; N4-C5-C6-N7 -52°; C5-C6-N7-H29 -156°; C10-N11-C12-N13 157°; N4 on C5 axial; C6 on C5 equatorial; C10 on C9 equatorial; N16 on C17 axial; C18 on C17 equatorial; S20 on C21 equatorial | 0.00
2: C1-C2-N4-C5 -174°; C2-N4-C5-C6 60°; N4-C5-C6-N7 52°; C5-C6-N7-H29 -86°; C10-N11-C12-N13 -22°; N4 on C5 axial; C6 on C5 equatorial; C10 on C9 equatorial; N16 on C17 axial; C18 on C17 equatorial; S20 on C21 equatorial | 0.11
3: C1-C2-N4-C5 167°; C2-N4-C5-C6 -59°; N4-C5-C6-N7 -59°; C5-C6-N7-H29 -87°; C10-N11-C12-N13 -23°; N4 on C5 axial; C6 on C5 equatorial; C10 on C9 equatorial; N16 on C17 axial; C18 on C17 equatorial; S20 on C21 equatorial | 0.25
4: C1-C2-N4-C5 166°; C2-N4-C5-C6 -57°; N4-C5-C6-N7 -58°; C5-C6-N7-H29 -89°; C10-N11-C12-N13 -30°; N4 on C5 axial; C6 on C5 equatorial; C10 on C9 equatorial; N16 on C17 axial; C18 on C17 equatorial; S20 on C21 equatorial | 0.31
5: C1-C2-N4-C5 -169°; C2-N4-C5-C6 173°; N4-C5-C6-N7 -53°; C5-C6-N7-H29 -72°; C10-N11-C12-N13 177°; N4 on C5 axial; C6 on C5 equatorial; C10 on C9 equatorial; N16 on C17 axial; C18 on C17 equatorial; S20 on C21 equatorial; hydrogen bond N4-H···N7 2.17 Å | 0.68